# Effects of one substituent (computed, isolated molecules, 298.15 K, machine-learned potential, ±0.5 kcal/mol)

## Bond dissociation enthalpy

{"substituent": "vinyl", "molecule": "C=CCS(=O)(=O)NCO", "product": "[CH2]C=C + O=[S](=O)NCO", "bond_dissociation_enthalpy_kcal_per_mol": 62.3}
{"substituent": "ethynyl", "molecule": "C#CCS(=O)(=O)NCO", "product": "C#C[CH2] + O=[S](=O)NCO", "bond_dissociation_enthalpy_kcal_per_mol": 63.2}
{"substituent": "formyl", "molecule": "O=CCS(=O)(=O)NCO", "product": "[CH2]C=O + O=[S](=O)NCO", "bond_dissociation_enthalpy_kcal_per_mol": 66.9}
{"substituent": "methylthio", "molecule": "CSCS(=O)(=O)NCO", "product": "[CH2]SC + O=[S](=O)NCO", "bond_dissociation_enthalpy_kcal_per_mol": 69.2}
{"substituent": "carboxy", "molecule": "O=C(O)CS(=O)(=O)NCO", "product": "[CH2]C(=O)O + O=[S](=O)NCO", "bond_dissociation_enthalpy_kcal_per_mol": 69.7}
{"substituent": "chloro", "molecule": "O=S(=O)(CCl)NCO", "product": "O=[S](=O)NCO + [CH2]Cl", "bond_dissociation_enthalpy_kcal_per_mol": 70.3}
{"substituent": "dimethylamino", "molecule": "CN(C)CS(=O)(=O)NCO", "product": "[CH2]N(C)C + O=[S](=O)NCO", "bond_dissociation_enthalpy_kcal_per_mol": 70.5}
{"substituent": "methoxy", "molecule": "COCS(=O)(=O)NCO", "product": "[CH2]OC + O=[S](=O)NCO", "bond_dissociation_enthalpy_kcal_per_mol": 71.3}
{"substituent": "acetamido", "molecule": "CC(=O)NCS(=O)(=O)NCO", "product": "[CH2]NC(C)=O + O=[S](=O)NCO", "bond_dissociation_enthalpy_kcal_per_mol": 71.5}
{"substituent": "trifluoromethyl", "molecule": "O=S(=O)(CC(F)(F)F)NCO", "product": "O=[S](=O)NCO + [CH2]C(F)(F)F", "bond_dissociation_enthalpy_kcal_per_mol": 72.2}
{"substituent": "carbamoyl", "molecule": "NC(=O)CS(=O)(=O)NCO", "product": "[CH2]C(N)=O + O=[S](=O)NCO", "bond_dissociation_enthalpy_kcal_per_mol": 74.1}
{"substituent": "hydroxy", "molecule": "O=S(=O)(CO)NCO", "product": "O=[S](=O)NCO + [CH2]O", "bond_dissociation_enthalpy_kcal_per_mol": 74.1}
{"substituent": "tert-butyl", "molecule": "CC(C)(C)CS(=O)(=O)NCO", "product": "[CH2]C(C)(C)C + O=[S](=O)NCO", "bond_dissociation_enthalpy_kcal_per_mol": 76.4}
{"substituent": "methylsulfonyl", "molecule": "CS(=O)(=O)CS(=O)(=O)NCO", "product": "[CH2]S(C)(=O)=O + O=[S](=O)NCO", "bond_dissociation_enthalpy_kcal_per_mol": 76.5}
{"substituent": "aminomethyl", "molecule": "NCCS(=O)(=O)NCO", "product": "[CH2]CN + O=[S](=O)NCO", "bond_dissociation_enthalpy_kcal_per_mol": 77.2}
{"substituent": "isopropyl", "molecule": "CC(C)CS(=O)(=O)NCO", "product": "[CH2]C(C)C + O=[S](=O)NCO", "bond_dissociation_enthalpy_kcal_per_mol": 77.2}
{"substituent": "ethyl", "molecule": "CCCS(=O)(=O)NCO", "product": "[CH2]CC + O=[S](=O)NCO", "bond_dissociation_enthalpy_kcal_per_mol": 77.5}
{"substituent": "methyl", "molecule": "CCS(=O)(=O)NCO", "product": "[CH2]C + O=[S](=O)NCO", "bond_dissociation_enthalpy_kcal_per_mol": 77.5}
{"substituent": "hydroxymethyl", "molecule": "O=S(=O)(CCO)NCO", "product": "O=[S](=O)NCO + [CH2]CO", "bond_dissociation_enthalpy_kcal_per_mol": 78.5}
{"substituent": "benzyl", "molecule": "O=S(=O)(CCc1ccccc1)NCO", "product": "O=[S](=O)NCO + [CH2]Cc1ccccc1", "bond_dissociation_enthalpy_kcal_per_mol": 78.7}

## Deprotonation enthalpy

{"substituent": "nitro", "molecule": "CC(C)c1cc([N+](=O)[O-])n[nH]1", "product": "CC(C)c1cc([N+](=O)[O-])n[n-]1", "deprotonation_enthalpy_kcal_per_mol": 332.5}
{"substituent": "carboxy", "molecule": "CC(C)c1cc(C(=O)O)n[nH]1", "product": "CC(C)c1cc(C(=O)O)n[n-]1", "deprotonation_enthalpy_kcal_per_mol": 333.6}
{"substituent": "cyano", "molecule": "CC(C)c1cc(C#N)n[nH]1", "product": "CC(C)c1cc(C#N)n[n-]1", "deprotonation_enthalpy_kcal_per_mol": 335.0}
{"substituent": "formyl", "molecule": "CC(C)c1cc(C=O)n[nH]1", "product": "CC(C)c1cc(C=O)n[n-]1", "deprotonation_enthalpy_kcal_per_mol": 338.9}
{"substituent": "trifluoromethyl", "molecule": "CC(C)c1cc(C(F)(F)F)n[nH]1", "product": "CC(C)c1cc(C(F)(F)F)n[n-]1", "deprotonation_enthalpy_kcal_per_mol": 339.9}
{"substituent": "methoxycarbonyl", "molecule": "COC(=O)c1cc(C(C)C)[nH]n1", "product": "COC(=O)c1cc(C(C)C)[n-]n1", "deprotonation_enthalpy_kcal_per_mol": 342.7}
{"substituent": "bromo", "molecule": "CC(C)c1cc(Br)n[nH]1", "product": "CC(C)c1cc(Br)n[n-]1", "deprotonation_enthalpy_kcal_per_mol": 343.2}
{"substituent": "chloro", "molecule": "CC(C)c1cc(Cl)n[nH]1", "product": "CC(C)c1cc(Cl)n[n-]1", "deprotonation_enthalpy_kcal_per_mol": 344.3}
{"substituent": "acetamido", "molecule": "CC(=O)Nc1cc(C(C)C)[nH]n1", "product": "CC(=O)Nc1cc(C(C)C)[n-]n1", "deprotonation_enthalpy_kcal_per_mol": 345.9}
{"substituent": "hydroxymethyl", "molecule": "CC(C)c1cc(CO)n[nH]1", "product": "CC(C)c1cc(CO)n[n-]1", "deprotonation_enthalpy_kcal_per_mol": 346.4}
{"substituent": "phenyl", "molecule": "CC(C)c1cc(-c2ccccc2)n[nH]1", "product": "CC(C)c1cc(-c2ccccc2)n[n-]1", "deprotonation_enthalpy_kcal_per_mol": 346.4}
{"substituent": "vinyl", "molecule": "C=Cc1cc(C(C)C)[nH]n1", "product": "C=Cc1cc(C(C)C)[n-]n1", "deprotonation_enthalpy_kcal_per_mol": 348.8}
{"substituent": "benzyl", "molecule": "CC(C)c1cc(Cc2ccccc2)n[nH]1", "product": "CC(C)c1cc(Cc2ccccc2)n[n-]1", "deprotonation_enthalpy_kcal_per_mol": 350.2}
{"substituent": "aminomethyl", "molecule": "CC(C)c1cc(CN)n[nH]1", "product": "CC(C)c1cc(CN)n[n-]1", "deprotonation_enthalpy_kcal_per_mol": 350.4}
{"substituent": "hydroxy", "molecule": "CC(C)c1cc(O)n[nH]1", "product": "CC(C)c1cc(O)n[n-]1", "deprotonation_enthalpy_kcal_per_mol": 351.7}
{"substituent": "tert-butyl", "molecule": "CC(C)c1cc(C(C)(C)C)n[nH]1", "product": "CC(C)c1cc(C(C)(C)C)n[n-]1", "deprotonation_enthalpy_kcal_per_mol": 352.0}
{"substituent": "methoxy", "molecule": "COc1cc(C(C)C)[nH]n1", "product": "COc1cc(C(C)C)[n-]n1", "deprotonation_enthalpy_kcal_per_mol": 352.8}
{"substituent": "cyclopropyl", "molecule": "CC(C)c1cc(C2CC2)n[nH]1", "product": "CC(C)c1cc(C2CC2)n[n-]1", "deprotonation_enthalpy_kcal_per_mol": 353.0}
{"substituent": "H", "molecule": "CC(C)c1ccn[nH]1", "product": "CC(C)c1ccn[n-]1", "deprotonation_enthalpy_kcal_per_mol": 353.5}
{"substituent": "amino", "molecule": "CC(C)c1cc(N)n[nH]1", "product": "CC(C)c1cc(N)n[n-]1", "deprotonation_enthalpy_kcal_per_mol": 354.9}

## Proton affinity

{"substituent": "cyano", "molecule": "CS(=O)(=O)c1ccnc(C#N)n1", "product": "CS(=O)(=O)c1cc[nH+]c(C#N)n1", "proton_affinity_kcal_per_mol": 193.3}
{"substituent": "fluoro", "molecule": "CS(=O)(=O)c1ccnc(F)n1", "product": "CS(=O)(=O)c1cc[nH+]c(F)n1", "proton_affinity_kcal_per_mol": 196.8}
{"substituent": "chloro", "molecule": "CS(=O)(=O)c1ccnc(Cl)n1", "product": "CS(=O)(=O)c1cc[nH+]c(Cl)n1", "proton_affinity_kcal_per_mol": 201.5}
{"substituent": "H", "molecule": "CS(=O)(=O)c1ccncn1", "product": "CS(=O)(=O)c1cc[nH+]cn1", "proton_affinity_kcal_per_mol": 204.9}
{"substituent": "carboxy", "molecule": "CS(=O)(=O)c1ccnc(C(=O)O)n1", "product": "CS(=O)(=O)c1cc[nH+]c(C(=O)O)n1", "proton_affinity_kcal_per_mol": 205.9}
{"substituent": "ethynyl", "molecule": "C#Cc1nccc(S(C)(=O)=O)n1", "product": "C#Cc1nc(S(C)(=O)=O)cc[nH+]1", "proton_affinity_kcal_per_mol": 207.3}
{"substituent": "methyl", "molecule": "Cc1nccc(S(C)(=O)=O)n1", "product": "Cc1nc(S(C)(=O)=O)cc[nH+]1", "proton_affinity_kcal_per_mol": 210.2}
{"substituent": "methylthio", "molecule": "CSc1nccc(S(C)(=O)=O)n1", "product": "CSc1nc(S(C)(=O)=O)cc[nH+]1", "proton_affinity_kcal_per_mol": 211.1}
{"substituent": "methoxycarbonyl", "molecule": "COC(=O)c1nccc(S(C)(=O)=O)n1", "product": "COC(=O)c1nc(S(C)(=O)=O)cc[nH+]1", "proton_affinity_kcal_per_mol": 211.1}
{"substituent": "oxiranyl", "molecule": "CS(=O)(=O)c1ccnc(C2CO2)n1", "product": "CS(=O)(=O)c1cc[nH+]c(C2CO2)n1", "proton_affinity_kcal_per_mol": 211.4}
{"substituent": "ethyl", "molecule": "CCc1nccc(S(C)(=O)=O)n1", "product": "CCc1nc(S(C)(=O)=O)cc[nH+]1", "proton_affinity_kcal_per_mol": 211.5}
{"substituent": "carbamoyl", "molecule": "CS(=O)(=O)c1ccnc(C(N)=O)n1", "product": "CS(=O)(=O)c1cc[nH+]c(C(N)=O)n1", "proton_affinity_kcal_per_mol": 211.6}
{"substituent": "methoxy", "molecule": "COc1nccc(S(C)(=O)=O)n1", "product": "COc1nc(S(C)(=O)=O)cc[nH+]1", "proton_affinity_kcal_per_mol": 211.8}
{"substituent": "hydroxymethyl", "molecule": "CS(=O)(=O)c1ccnc(CO)n1", "product": "CS(=O)(=O)c1cc[nH+]c(CO)n1", "proton_affinity_kcal_per_mol": 213.3}
{"substituent": "benzyl", "molecule": "CS(=O)(=O)c1ccnc(Cc2ccccc2)n1", "product": "CS(=O)(=O)c1cc[nH+]c(Cc2ccccc2)n1", "proton_affinity_kcal_per_mol": 216.6}
{"substituent": "dimethylamino", "molecule": "CN(C)c1nccc(S(C)(=O)=O)n1", "product": "CN(C)c1nc(S(C)(=O)=O)cc[nH+]1", "proton_affinity_kcal_per_mol": 218.4}
{"substituent": "aminomethyl", "molecule": "CS(=O)(=O)c1ccnc(CN)n1", "product": "CS(=O)(=O)c1cc[nH+]c(CN)n1", "proton_affinity_kcal_per_mol": 219.3}